Reaction enthalpies from bond strengths, computed (isolated molecules, 298.15 K, bond dissociation enthalpies in kcal/mol, from a machine-learned potential, ±0.5 kcal/mol)

C=CN1CCC([N+](=O)[O-])CC1 + Br → C=CN1CCC(Br)CC1 + O=[NH+][O-]
Broken: C-N in C=CN1CCC([N+](=O)[O-])CC1 62.4, Br-H in Br 87.2
Formed: C-Br in C=CN1CCC(Br)CC1 72.1, N-H in O=[NH+][O-] 70.4
ΔH = 149.6 - 142.5 = 7.1 kcal/mol